## Conformers of O=Cc1cccc(C(=O)OCF)c1 (calculated, gas phase, atoms numbered as in the SMILES, hydrogens last, ±0.1 kcal/mol)

conformer	shape	relative energy (kcal/mol)
1	O1-C2-C3-C4 0°; C6-C7-C8-O9 -176°; C7-C8-O10-C11 -177°; C8-O10-C11-F12 84°	0.00
2	O1-C2-C3-C4 0°; C6-C7-C8-O9 1°; C7-C8-O10-C11 -178°; C8-O10-C11-F12 84°	0.02
3	O1-C2-C3-C4 179°; C6-C7-C8-O9 177°; C7-C8-O10-C11 178°; C8-O10-C11-F12 -84°	0.74
4	O1-C2-C3-C4 0°; C6-C7-C8-O9 179°; C7-C8-O10-C11 180°; C8-O10-C11-F12 -179°	1.29
5	O1-C2-C3-C4 0°; C6-C7-C8-O9 -1°; C7-C8-O10-C11 180°; C8-O10-C11-F12 -178°	1.31